Calculated effects of one substituent (isolated molecules, 298.15 K, from a machine-learned potential, ±2 kJ/mol)

**Deprotonation enthalpy**

substituent      molecule                       product                        deprotonation enthalpy (kJ/mol)
methylsulfonyl   C#Cc1ccc(S(C)(=O)=O)[nH]1      C#Cc1ccc(S(C)(=O)=O)[n-]1      1387
4-cyanophenyl    C#Cc1ccc(-c2ccc(C#N)cc2)[nH]1  C#Cc1ccc(-c2ccc(C#N)cc2)[n-]1  1388
acetoxy          C#Cc1ccc(OC(C)=O)[nH]1         C#Cc1ccc(OC(C)=O)[n-]1         1416
fluoro           C#Cc1ccc(F)[nH]1               C#Cc1ccc(F)[n-]1               1421
methoxycarbonyl  C#Cc1ccc(C(=O)OC)[nH]1         C#Cc1ccc(C(=O)OC)[n-]1         1432
vinyl            C#Cc1ccc(C=C)[nH]1             C#Cc1ccc(C=C)[n-]1             1446
methoxy          C#Cc1ccc(OC)[nH]1              C#Cc1ccc(OC)[n-]1              1447
benzyl           C#Cc1ccc(Cc2ccccc2)[nH]1       C#Cc1ccc(Cc2ccccc2)[n-]1       1450
cyclobutyl       C#Cc1ccc(C2CCC2)[nH]1          C#Cc1ccc(C2CCC2)[n-]1          1456
ethyl            C#Cc1ccc(CC)[nH]1              C#Cc1ccc(CC)[n-]1              1463
H                C#Cc1ccc[nH]1                  C#Cc1ccc[n-]1                  1466

substituent     molecule                        product                             deprotonation enthalpy (kJ/mol)
formyl          N#Cc1cccc(NC(=O)CC=O)c1         N#Cc1cccc(NC(=O)[CH-]C=O)c1         1348
cyano           N#CCC(=O)Nc1cccc(C#N)c1         N#C[CH-]C(=O)Nc1cccc(C#N)c1         1377
methylsulfonyl  CS(=O)(=O)CC(=O)Nc1cccc(C#N)c1  CS(=O)(=O)[CH-]C(=O)Nc1cccc(C#N)c1  1381
carbamoyl       N#Cc1cccc(NC(=O)CC(N)=O)c1      N#Cc1cccc(NC(=O)[CH-]C(N)=O)c1      1393
methylthio      CSCC(=O)Nc1cccc(C#N)c1          CS[CH-]C(=O)Nc1cccc(C#N)c1          1450
vinyl           C=CCC(=O)Nc1cccc(C#N)c1         C=C[CH-]C(=O)Nc1cccc(C#N)c1         1455
chloro          N#Cc1cccc(NC(=O)CCl)c1          N#Cc1cccc(NC(=O)[CH-]Cl)c1          1465
acetoxy         CC(=O)OCC(=O)Nc1cccc(C#N)c1     CC(=O)O[CH-]C(=O)Nc1cccc(C#N)c1     1482
isopropyl       CC(C)CC(=O)Nc1cccc(C#N)c1       CC(C)[CH-]C(=O)Nc1cccc(C#N)c1       1494
cyclopropyl     N#Cc1cccc(NC(=O)CC2CC2)c1       N#Cc1cccc(NC(=O)[CH-]C2CC2)c1       1494
fluoro          N#Cc1cccc(NC(=O)CF)c1           N#Cc1cccc(NC(=O)[CH-]F)c1           1498
H               CC(=O)Nc1cccc(C#N)c1            [CH2-]C(=O)Nc1cccc(C#N)c1           1499

**Proton affinity**

substituent    molecule                       product                            proton affinity (kJ/mol)
mercapto       O=[N+]([O-])N1CCC(S)CC1        O=[N+]([O-])[NH+]1CCC(S)CC1        829
acetoxy        CC(=O)OC1CCN([N+](=O)[O-])CC1  CC(=O)OC1CC[NH+]([N+](=O)[O-])CC1  837
H              O=[N+]([O-])N1CCCCC1           O=[N+]([O-])[NH+]1CCCCC1           837
vinyl          C=CC1CCN([N+](=O)[O-])CC1      C=CC1CC[NH+]([N+](=O)[O-])CC1      837
methyl         CC1CCN([N+](=O)[O-])CC1        CC1CC[NH+]([N+](=O)[O-])CC1        839
ethyl          CCC1CCN([N+](=O)[O-])CC1       CCC1CC[NH+]([N+](=O)[O-])CC1       842
isopropyl      CC(C)C1CCN([N+](=O)[O-])CC1    CC(C)C1CC[NH+]([N+](=O)[O-])CC1    845
aminomethyl    NCC1CCN([N+](=O)[O-])CC1       NCC1CC[NH+]([N+](=O)[O-])CC1       849
hydroxymethyl  O=[N+]([O-])N1CCC(CO)CC1       O=[N+]([O-])[NH+]1CCC(CO)CC1       851
acetyl         CC(=O)C1CCN([N+](=O)[O-])CC1   CC(=O)C1CC[NH+]([N+](=O)[O-])CC1   853
dimethylamino  CN(C)C1CCN([N+](=O)[O-])CC1    CN(C)C1CC[NH+]([N+](=O)[O-])CC1    863
acetamido      CC(=O)NC1CCN([N+](=O)[O-])CC1  CC(=O)NC1CC[NH+]([N+](=O)[O-])CC1  872